## Computed reaction enthalpies from bond strengths (isolated molecules, 298.15 K, bond dissociation enthalpies in kcal/mol, from a machine-learned potential, ±0.6 kcal/mol)

CSN1CCC(C(F)(F)F)CC1 + CCl → CSC + FC(F)(F)C1CCN(Cl)CC1: ΔH 10.6 kcal/mol
  broken: S-N in CSN1CCC(C(F)(F)F)CC1 59.2, C-Cl in CCl 83.6
  formed: S-C in CSC 72.8, N-Cl in FC(F)(F)C1CCN(Cl)CC1 59.4

CC(=O)NCOC(=O)c1cccc(C(C)(C)C)c1 + [H][H] → CC(=O)NCOC(=O)c1ccccc1 + CC(C)C: ΔH -6.6 kcal/mol
  broken: C-C in CC(=O)NCOC(=O)c1cccc(C(C)(C)C)c1 99.1, H-H in [H][H] 104.1
  formed: C-H in CC(=O)NCOC(=O)c1ccccc1 113.0, C-H in CC(C)C 96.8

CC(=O)Oc1ccc(C(N)=O)o1 + [H][H] → NC(=O)c1ccc(OC=O)o1 + C: ΔH -4.6 kcal/mol
  broken: C-C in CC(=O)Oc1ccc(C(N)=O)o1 95.7, H-H in [H][H] 104.1
  formed: C-H in NC(=O)c1ccc(OC=O)o1 99.7, C-H in C 104.7